Calculated vibrations (gas phase, harmonic):

**NN[C@H]1[C@H](Cl)CCN1[C@H](CC[C@H]1CCSC1)C(N)=O, C12H23ClN4OS**

Vibrational wavenumbers, cm⁻¹: 11, 18, 30, 40, 49, 57, 74, 108, 119, 136, 142, 185, 208, 215, 253, 271, 280, 311, 333, 347, 365, 398, 418, 443, 452, 464, 487, 519, 523, 553, 632, 642, 679, 702, 752, 755, 765, 800, 814, 834, 865, 896, 903, 917, 929, 932, 952, 961, 981, 994, 1018, 1051, 1056, 1078, 1088, 1094, 1098, 1120, 1130, 1132, 1166, 1170, 1181, 1194, 1198, 1204, 1233, 1246, 1251, 1255, 1283, 1290, 1300, 1300, 1310, 1326, 1329, 1346, 1361, 1364, 1375, 1384, 1398, 1405, 1415, 1438, 1478, 1478, 1484, 1485, 1493, 1499, 1507, 1529, 1630, 1679, 1764, 3003, 3011, 3022, 3026, 3036, 3041, 3045, 3057, 3064, 3068, 3074, 3080, 3092, 3105, 3113, 3125, 3141, 3144, 3424, 3546, 3570, 3591, 3728
Zero-point energy: 9.871 eV
Entropy at 298.15 K (vibrations below 60 cm^-1 counted as 60): 622.0 J/(mol K)
Rotational constants (GHz): 0.499, 0.169, 0.145

**NN[C@H]1[C@H](Cl)CCN1[C@@H](CC[C@@H]1CCSC1)C(N)=O, C12H23ClN4OS**

Vibrational wavenumbers, cm⁻¹: 20, 25, 45, 48, 59, 70, 87, 97, 125, 139, 153, 176, 190, 213, 223, 243, 254, 274, 287, 314, 338, 357, 391, 422, 436, 472, 492, 516, 554, 589, 625, 655, 704, 715, 756, 761, 776, 797, 826, 847, 855, 895, 896, 904, 926, 953, 970, 984, 1002, 1009, 1044, 1051, 1064, 1078, 1082, 1090, 1096, 1117, 1129, 1133, 1163, 1170, 1193, 1206, 1210, 1219, 1238, 1251, 1258, 1266, 1284, 1296, 1300, 1310, 1313, 1317, 1334, 1340, 1344, 1358, 1366, 1380, 1391, 1403, 1407, 1448, 1477, 1483, 1487, 1496, 1500, 1501, 1508, 1527, 1626, 1672, 1759, 2908, 2979, 3001, 3005, 3019, 3032, 3048, 3049, 3060, 3065, 3074, 3086, 3093, 3104, 3115, 3125, 3143, 3162, 3453, 3487, 3582, 3604, 3746
Zero-point energy: 9.862 eV
Entropy at 298.15 K (vibrations below 60 cm^-1 counted as 60): 627.7 J/(mol K)
Rotational constants (GHz): 0.601, 0.126, 0.117

**NN[C@H]1[C@@H](Cl)CCN1[C@H](CC[C@H]1CCSC1)C(N)=O, C12H23ClN4OS**

Vibrational wavenumbers, cm⁻¹: 19, 30, 37, 48, 66, 83, 96, 107, 117, 130, 141, 162, 189, 212, 222, 252, 271, 287, 331, 347, 379, 393, 436, 451, 476, 488, 511, 551, 582, 590, 631, 648, 683, 703, 705, 749, 773, 818, 832, 848, 859, 874, 896, 900, 904, 960, 981, 988, 1000, 1032, 1046, 1052, 1072, 1078, 1092, 1093, 1112, 1124, 1126, 1145, 1175, 1181, 1203, 1216, 1227, 1237, 1240, 1263, 1268, 1283, 1294, 1299, 1301, 1307, 1318, 1329, 1333, 1341, 1346, 1366, 1374, 1381, 1392, 1400, 1415, 1429, 1482, 1486, 1493, 1494, 1499, 1500, 1508, 1536, 1631, 1679, 1758, 2947, 2994, 3010, 3014, 3035, 3041, 3052, 3060, 3063, 3067, 3085, 3089, 3105, 3116, 3120, 3124, 3138, 3147, 3451, 3459, 3546, 3581, 3690
Zero-point energy: 9.897 eV
Entropy at 298.15 K (vibrations below 60 cm^-1 counted as 60): 619.9 J/(mol K)
Rotational constants (GHz): 0.631, 0.123, 0.117

**NN[C@H]1[C@](F)(CCO)CS[C@]2(N)CC[C@@H]3OCC[C@@]132, C12H22FN3O2S**

Vibrational wavenumbers, cm⁻¹: 55, 78, 85, 123, 141, 147, 163, 185, 191, 205, 222, 252, 275, 285, 300, 315, 338, 350, 357, 376, 379, 416, 420, 438, 458, 487, 530, 548, 621, 625, 659, 675, 701, 759, 762, 781, 822, 846, 868, 872, 881, 884, 913, 936, 951, 954, 964, 994, 1003, 1009, 1033, 1052, 1056, 1073, 1090, 1094, 1104, 1117, 1137, 1144, 1154, 1159, 1195, 1206, 1217, 1225, 1241, 1247, 1258, 1276, 1290, 1304, 1320, 1321, 1327, 1333, 1341, 1347, 1364, 1376, 1389, 1397, 1402, 1422, 1455, 1472, 1478, 1489, 1491, 1502, 1517, 1521, 1538, 1675, 1678, 3016, 3023, 3027, 3064, 3067, 3071, 3078, 3084, 3086, 3092, 3093, 3097, 3116, 3118, 3134, 3142, 3453, 3474, 3505, 3579, 3584, 3672
Zero-point energy: 9.671 eV
Entropy at 298.15 K (vibrations below 60 cm^-1 counted as 60): 552.8 J/(mol K)
Rotational constants (GHz): 0.520, 0.343, 0.270

**NN[C@H]1[C@](F)(CCO)CS[C@@]2(N)CC[C@H]3OCC[C@]312, C12H22FN3O2S**

Vibrational wavenumbers, cm⁻¹: 63, 76, 87, 114, 134, 149, 164, 188, 196, 209, 219, 244, 265, 278, 290, 299, 309, 319, 332, 361, 380, 391, 402, 430, 439, 448, 477, 516, 543, 572, 603, 638, 703, 746, 767, 791, 806, 817, 829, 846, 866, 893, 919, 934, 938, 949, 964, 978, 988, 990, 1019, 1032, 1042, 1070, 1090, 1097, 1107, 1115, 1140, 1148, 1163, 1182, 1192, 1214, 1225, 1226, 1241, 1250, 1263, 1276, 1286, 1291, 1305, 1318, 1335, 1338, 1341, 1361, 1372, 1390, 1396, 1401, 1409, 1422, 1466, 1470, 1476, 1481, 1496, 1507, 1514, 1527, 1558, 1656, 1706, 3016, 3027, 3033, 3046, 3050, 3061, 3063, 3082, 3087, 3103, 3116, 3118, 3130, 3133, 3160, 3174, 3398, 3488, 3540, 3571, 3574, 3860
Zero-point energy: 9.647 eV
Entropy at 298.15 K (vibrations below 60 cm^-1 counted as 60): 560.0 J/(mol K)
Rotational constants (GHz): 0.449, 0.368, 0.309

**NN[C@H]1[C@H](F)[C@H]1C(F)(F)F, C4H6F4N2**

Vibrational wavenumbers, cm⁻¹: 48, 108, 145, 173, 193, 261, 299, 343, 404, 418, 441, 512, 546, 597, 715, 798, 847, 908, 965, 972, 1012, 1087, 1109, 1146, 1164, 1177, 1190, 1212, 1227, 1305, 1317, 1342, 1419, 1494, 1522, 1692, 3087, 3205, 3211, 3441, 3550, 3576
Zero-point energy: 3.111 eV
Entropy at 298.15 K (vibrations below 60 cm^-1 counted as 60): 402.5 J/(mol K)
Rotational constants (GHz): 1.455, 1.246, 0.796